# Geometry and vibrations (computed, isolated molecules, Å, at the energy minimum)

## OC[C@@]1(B(O)O)CC[C@H](CO[C@H]2Cc3ccccc3N2)C1, C15H22BNO4

43
OC[C@@]1(B(O)O)CC[C@H](CO[C@H]2Cc3ccccc3N2)C1
O 5.2017 1.8707 1.4458
C 4.0381 1.0348 1.5097
C 2.9268 1.4741 0.5627
B 2.5085 2.9844 0.8373
O 3.3765 3.9130 1.3197
O 1.2297 3.3817 0.5580
C 3.3625 1.3197 -0.9141
C 2.0469 1.1805 -1.6725
C 1.1866 0.2874 -0.7677
C -0.2851 0.6059 -0.8951
O -1.0101 -0.3002 -0.0825
C -2.3946 -0.0035 -0.0099
C -3.1740 -0.5695 -1.2105
C -3.5719 -1.9341 -0.7173
C -4.0521 -3.0465 -1.3813
C -4.3673 -4.1918 -0.6450
C -4.1986 -4.2027 0.7359
C -3.7160 -3.0828 1.4142
C -3.4047 -1.9573 0.6677
N -2.9510 -0.7099 1.1212
C 1.7284 0.4999 0.6661
H 5.6187 1.7278 0.5932
H 4.3176 -0.0012 1.2933
H 3.7101 1.0819 2.5476
H 4.2423 3.5109 1.4773
H 1.1157 4.3169 0.7458
H 3.9444 0.3955 -1.0180
H 3.9776 2.1433 -1.2824
H 1.5780 2.1615 -1.7744
H 2.1749 0.7656 -2.6715
H 1.3243 -0.7572 -1.0528
H -0.5993 0.5216 -1.9427
H -0.4674 1.6354 -0.5640
H -2.5125 1.0771 0.1053
H -4.0550 0.0447 -1.4081
H -2.5579 -0.5843 -2.1077
H -4.1787 -3.0363 -2.4558
H -4.7403 -5.0718 -1.1485
H -4.4432 -5.0944 1.2960
H -3.5884 -3.0972 2.4877
H -2.3474 -0.7181 1.9288
H 2.0589 -0.4539 1.0840
H 0.9475 0.8783 1.3243

Frequencies (harmonic, cm-1): 14, 23, 38, 38, 61, 102, 114, 144, 168, 183, 207, 226, 233, 247, 271, 318, 326, 352, 365, 373, 400, 421, 448, 458, 472, 481, 531, 555, 573, 602, 612, 646, 663, 702, 713, 726, 759, 767, 817, 828, 842, 862, 864, 888, 896, 902, 926, 942, 952, 980, 984, 997, 1016, 1031, 1039, 1041, 1050, 1074, 1084, 1108, 1116, 1123, 1126, 1130, 1143, 1165, 1170, 1187, 1200, 1213, 1226, 1243, 1249, 1272, 1275, 1291, 1304, 1310, 1322, 1342, 1344, 1360, 1362, 1364, 1374, 1390, 1406, 1424, 1431, 1436, 1449, 1471, 1495, 1496, 1504, 1508, 1516, 1526, 1527, 1646, 1664, 2980, 2990, 3012, 3023, 3034, 3035, 3045, 3051, 3056, 3067, 3095, 3098, 3103, 3112, 3176, 3182, 3194, 3207, 3590, 3697, 3836, 3839
Zero-point energy: 230.1 kcal/mol
Entropy at 298.15 K (vibrations below 60 cm^-1 counted as 60): 594.9 J/(mol K)
Rotational constants (GHz): 0.804, 0.114, 0.113

## OC[C@@]1(Br)C[C@@H]2NCC[C@@]21NO, C7H13BrN2O2

25
OC[C@@]1(Br)C[C@@H]2NCC[C@@]21NO
O -1.5399 -0.6931 2.2602
C -1.4112 -1.6288 1.2127
C -0.8916 -0.9783 -0.0676
Br -0.8888 -2.3888 -1.4170
C -1.6464 0.3037 -0.4583
C -0.4246 1.1480 -0.0381
N 0.1196 1.9724 -1.1023
C 0.7750 1.0178 -2.0094
C 1.3719 -0.0801 -1.1190
C 0.4276 -0.1592 0.0816
N 1.0876 -0.4027 1.3656
O 2.0880 0.6178 1.5373
H -0.6321 -0.4341 2.4662
H -0.7607 -2.4614 1.4950
H -2.4037 -2.0294 1.0143
H -1.8569 0.3825 -1.5209
H -2.5540 0.4695 0.1159
H -0.5661 1.7038 0.8846
H 0.8305 2.5749 -0.7043
H 0.0267 0.5968 -2.6813
H 1.5184 1.5256 -2.6188
H 1.4875 -1.0348 -1.6280
H 2.3429 0.2450 -0.7450
H 1.6349 -1.2559 1.2828
H 1.8656 0.9886 2.3939

Frequencies (harmonic, cm-1): 56, 94, 163, 178, 182, 200, 240, 280, 290, 312, 322, 350, 385, 440, 508, 531, 616, 637, 660, 716, 811, 826, 843, 880, 916, 928, 937, 973, 995, 1016, 1040, 1051, 1090, 1115, 1121, 1144, 1166, 1194, 1226, 1230, 1236, 1259, 1282, 1288, 1338, 1353, 1373, 1379, 1388, 1450, 1462, 1470, 1474, 1485, 1506, 1520, 3027, 3061, 3067, 3093, 3110, 3121, 3124, 3130, 3158, 3453, 3509, 3711, 3834
Zero-point energy: 132.0 kcal/mol
Entropy at 298.15 K (vibrations below 60 cm^-1 counted as 60): 445.7 J/(mol K)
Rotational constants (GHz): 0.918, 0.597, 0.486

## OC[C@@]1(Br)C[C@@H]2NCC[C@]21NO, C7H13BrN2O2

25
OC[C@@]1(Br)C[C@@H]2NCC[C@]21NO
O -2.9087 0.4875 -0.4392
C -1.8136 0.7139 -1.2945
C -0.7178 -0.3246 -1.1405
Br -1.4855 -2.0248 -1.7445
C 0.6483 0.0580 -1.8057
C 0.9725 0.6670 -0.4173
N 2.0798 0.6684 0.5219
C 1.3239 0.8024 1.8280
C -0.1392 0.2600 1.5977
C 0.0425 -0.3440 0.2198
N 0.7553 -1.6244 0.2842
O -0.0020 -2.5045 1.1254
H -3.2524 -0.3894 -0.6365
H -2.1184 0.7475 -2.3443
H -1.4257 1.6964 -1.0281
H 1.2206 -0.8320 -2.0403
H 0.6005 0.7385 -2.6528
H 0.4647 1.6379 -0.3961
H 2.6931 1.4630 0.4011
H 1.8442 0.2331 2.5951
H 1.2844 1.8445 2.1481
H -0.4314 -0.4634 2.3526
H -0.8609 1.0740 1.5860
H 1.6200 -1.4772 0.7925
H -0.3940 -3.1077 0.4874

Frequencies (harmonic, cm-1): 92, 102, 124, 137, 171, 193, 255, 268, 284, 333, 341, 365, 382, 400, 456, 492, 599, 602, 612, 716, 779, 818, 852, 876, 894, 916, 928, 974, 993, 1008, 1040, 1062, 1089, 1109, 1129, 1145, 1168, 1197, 1221, 1227, 1242, 1251, 1262, 1309, 1316, 1340, 1368, 1383, 1399, 1427, 1463, 1478, 1487, 1503, 1509, 1527, 2988, 3027, 3046, 3088, 3091, 3100, 3103, 3152, 3179, 3511, 3537, 3793, 3798
Zero-point energy: 131.6 kcal/mol
Entropy at 298.15 K (vibrations below 60 cm^-1 counted as 60): 447.4 J/(mol K)
Rotational constants (GHz): 1.114, 0.545, 0.489